## Geometry and vibrations, computed (isolated molecules, Å, at the energy minimum)

### C#Cc1cc([S@@](C)=O)on1, C6H5NO2S

Harmonic vibrations (cm^-1): 51, 96, 103, 171, 187, 232, 277, 342, 366, 437, 469, 532, 617, 652, 659, 681, 691, 700, 836, 929, 953, 976, 988, 1007, 1088, 1133, 1237, 1333, 1415, 1454, 1460, 1470, 1593, 2190, 3046, 3157, 3164, 3297, 3461
Zero-point energy: 62.1 kcal/mol
Entropy at 298.15 K (vibrations below 60 cm^-1 counted as 60): 410.3 J/(mol K)
Rotational constants (GHz): 3.253, 0.629, 0.559

15
C#Cc1cc([S@@](C)=O)on1
O -0.594 0.200 -1.361
C 2.799 -0.674 -1.014
H 4.948 -1.370 -1.200
C 1.458 -0.224 -0.856
C -2.830 -0.048 0.739
H -3.015 -0.311 -0.301
S -1.733 1.375 0.790
H -2.357 -0.865 1.279
H -3.753 0.255 1.226
C -0.402 0.583 -0.089
O -1.245 1.522 2.174
H 1.312 0.566 1.262
C 0.870 0.356 0.307
N 0.602 -0.322 -1.851
C 3.942 -1.043 -1.105

### C=C(C)c1cc(-c2ccc(Cl)cc2)on1, C12H10ClNO

Harmonic vibrations (cm^-1): 18, 37, 61, 78, 128, 185, 195, 233, 233, 295, 352, 373, 409, 431, 491, 502, 516, 530, 626, 641, 644, 677, 727, 753, 770, 804, 838, 853, 918, 936, 964, 966, 968, 986, 1014, 1026, 1035, 1072, 1073, 1121, 1125, 1167, 1200, 1278, 1292, 1319, 1341, 1414, 1435, 1441, 1480, 1483, 1494, 1508, 1533, 1610, 1634, 1661, 1696, 3049, 3118, 3140, 3156, 3194, 3209, 3217, 3222, 3245, 3281
Zero-point energy: 119.3 kcal/mol
Entropy at 298.15 K (vibrations below 60 cm^-1 counted as 60): 483.1 J/(mol K)
Rotational constants (GHz): 2.359, 0.194, 0.179

25
C=C(C)c1cc(-c2ccc(Cl)cc2)on1
H 1.795 -2.264 -4.110
H 2.547 -0.095 -4.720
H 0.879 -2.544 -2.531
C -1.271 -0.833 2.080
H -0.535 2.462 1.801
H 2.982 0.916 -3.328
O 0.387 1.494 -0.226
C -0.766 0.346 1.528
H -1.156 -1.769 1.553
C -1.575 1.571 3.448
H -2.313 -1.727 3.735
Cl -2.879 0.412 5.506
C 1.476 -0.551 -2.928
C -2.068 0.388 3.979
C -0.080 0.318 0.241
H -0.019 -1.716 -0.558
C -1.922 -0.818 3.304
C 0.906 -0.005 -1.692
C -0.923 1.547 2.222
C 0.215 -0.672 -0.640
C 2.161 0.419 -3.842
N 1.010 1.282 -1.449
H 1.471 1.200 -4.159
H -1.699 2.497 3.988
C 1.376 -1.857 -3.201

### C=C(C)c1cc(-c2ccc(F)cc2)on1, C12H10FNO

Harmonic vibrations (cm^-1): 20, 41, 68, 86, 142, 185, 206, 251, 253, 366, 378, 398, 417, 446, 499, 520, 523, 582, 641, 644, 656, 677, 732, 770, 804, 830, 834, 859, 918, 936, 962, 963, 966, 983, 1014, 1026, 1034, 1073, 1073, 1116, 1166, 1180, 1271, 1280, 1296, 1324, 1341, 1414, 1440, 1445, 1482, 1483, 1494, 1510, 1550, 1627, 1648, 1667, 1696, 3048, 3116, 3140, 3157, 3196, 3210, 3221, 3223, 3246, 3280
Zero-point energy: 120.1 kcal/mol
Entropy at 298.15 K (vibrations below 60 cm^-1 counted as 60): 472.2 J/(mol K)
Rotational constants (GHz): 2.367, 0.244, 0.221

25
C=C(C)c1cc(-c2ccc(F)cc2)on1
H 1.210 -0.142 1.321
C 0.680 1.762 0.242
C 1.325 4.205 0.235
C -0.375 -2.542 0.312
H -2.138 -0.901 -2.070
H 0.289 4.532 0.318
H 2.454 1.585 2.235
C -2.301 -2.995 -1.648
H 2.944 3.365 2.253
C 2.342 2.578 1.823
H 1.967 4.918 0.746
N -0.159 2.040 -0.730
H -3.049 -3.197 -2.400
F -2.328 -5.256 -1.026
C -1.789 -1.718 -1.458
H 1.568 4.200 -0.826
C -1.836 -4.022 -0.848
C 0.639 0.377 0.575
C -0.287 -0.140 -0.273
O -0.775 0.840 -1.061
C -0.879 -3.821 0.131
C 1.495 2.836 0.821
H -0.544 -4.653 0.733
C -0.823 -1.481 -0.477
H 0.371 -2.370 1.074

### C=C(C)c1cc(-c2ccc([N+](=O)[O-])cc2)on1, C12H10N2O3

Harmonic vibrations (cm^-1): 21, 37, 54, 61, 74, 124, 184, 186, 224, 225, 265, 335, 367, 413, 424, 482, 489, 512, 518, 541, 622, 638, 643, 672, 702, 734, 768, 772, 812, 849, 865, 880, 920, 936, 964, 967, 987, 1001, 1014, 1026, 1034, 1073, 1073, 1124, 1134, 1167, 1202, 1280, 1300, 1336, 1348, 1385, 1415, 1439, 1442, 1478, 1483, 1494, 1509, 1536, 1585, 1627, 1654, 1663, 1696, 3049, 3117, 3141, 3157, 3202, 3218, 3238, 3239, 3246, 3281
Zero-point energy: 126.8 kcal/mol
Entropy at 298.15 K (vibrations below 60 cm^-1 counted as 60): 511.6 J/(mol K)
Rotational constants (GHz): 1.999, 0.172, 0.159

27
C=C(C)c1cc(-c2ccc([N+](=O)[O-])cc2)on1
N -2.173 0.689 -1.164
C 1.140 0.541 0.207
C 1.898 -0.388 0.925
H -4.891 0.291 -1.049
C 3.724 1.140 0.957
N 5.101 1.458 1.356
C 3.197 -0.094 1.305
O -0.900 1.162 -0.876
C -2.241 -0.518 -0.648
C -4.606 -0.644 -1.529
C 1.699 1.777 -0.130
H 1.114 2.494 -0.684
H -2.740 -2.983 0.257
H -5.468 -1.306 -1.562
H -4.306 -0.397 -2.546
H 3.451 3.030 -0.001
H -0.774 -1.784 0.499
C -1.017 -0.869 -0.008
C -0.227 0.219 -0.187
H 3.799 -0.796 1.858
O 5.537 2.558 1.052
C -3.563 -2.525 -0.272
H -4.470 -3.103 -0.373
C -3.477 -1.295 -0.789
O 5.724 0.603 1.967
C 2.999 2.083 0.246
H 1.471 -1.346 1.188

### C=C(C)c1cc(-c2ccncc2)on1, C11H10N2O

Harmonic vibrations (cm^-1): 26, 44, 82, 95, 171, 188, 214, 269, 302, 380, 396, 425, 490, 518, 525, 607, 644, 675, 681, 706, 748, 772, 810, 842, 885, 920, 936, 966, 973, 983, 1007, 1007, 1015, 1026, 1073, 1076, 1091, 1108, 1169, 1242, 1249, 1285, 1313, 1368, 1415, 1440, 1444, 1478, 1483, 1493, 1508, 1532, 1599, 1629, 1666, 1696, 3049, 3117, 3140, 3157, 3178, 3180, 3202, 3219, 3246, 3281
Zero-point energy: 117.9 kcal/mol
Entropy at 298.15 K (vibrations below 60 cm^-1 counted as 60): 453.1 J/(mol K)
Rotational constants (GHz): 2.449, 0.323, 0.286

24
C=C(C)c1cc(-c2ccncc2)on1
H 0.287 -2.113 -1.865
C -1.967 -2.288 0.649
C 2.365 2.772 -0.749
C -0.954 -1.741 -0.136
C 1.274 3.785 1.247
O -0.908 0.229 1.220
C 0.616 1.507 0.375
H -3.257 -3.982 0.905
H 1.173 0.078 -1.276
C -0.496 -2.487 -1.221
C 1.466 2.694 0.239
C -2.469 -3.538 0.311
C -0.393 -0.429 0.162
H -2.357 -1.751 1.500
C -1.066 -3.726 -1.469
H 0.249 4.153 1.225
H -0.727 -4.321 -2.307
N -2.040 -4.261 -0.726
C 0.576 0.324 -0.417
H 2.495 1.977 -1.469
H 2.995 3.643 -0.853
N -0.266 1.452 1.349
H 1.953 4.610 1.047
H 1.452 3.412 2.255